**Tautomers, computed (gas phase, 298.15 K, from a machine-learned potential, ±3 kJ/mol)**

| tautomer A | tautomer B | ΔH (A to B) (kJ/mol) | ΔG (A to B) (kJ/mol) |
| --- | --- | --- | --- |
| COC(=O)c1ccc2nc(OC(C)=O)[nH]c2c1 | COC(=O)c1ccc2[nH]c(OC(C)=O)nc2c1 | 0.8 | 0.9 |
| COC(=O)c1ccc2nc(OC(C)=O)[nH]c2c1 | COC(=O)C1C=CC2=NC(OC(C)=O)=NC2=C1 | 153.4 | 151.0 |
| COC(=O)c1ccc2nc(OC(C)=O)[nH]c2c1 | COC(O)=c1ccc2c(c1)N=C(OC(C)=O)N=2 | 174.5 | 172.8 |
| COC(=O)c1ccc2nc(OC(C)=O)[nH]c2c1 | C=C(O)Oc1nc2cc(C(=O)OC)ccc2[nH]1 | 90.3 | 93.4 |
| N#CNc1nnno1 | N#CN=c1nn[nH]o1 | 92.0 | 94.9 |
| N#CNc1nnno1 | N#CN=c1[nH]nno1 | 4.3 | 6.8 |